**Calculated molecules in contact (isolated molecules, best geometry found, against the relaxed molecules far apart, from a machine-learned potential, ±0.4 kJ/mol)**

pair: energy gained on contact (kJ/mol)
NC[C@@H]1C=CC1 with chlorobenzene, Clc1ccccc1: 17.5
C/N=C(/C)Br with c1cnc[nH]1: 30.1
NC/C=C/O with dimethyl ether, COC: 31.6